Isomers (computed, isolated molecules, 298.15 K, from a machine-learned potential, ±0.2 kcal/mol)

**C10H10BrNO**

isomer	ΔH relative to the lowest isomer listed (kcal/mol)
NC(=O)c1cccc(/C=C/CBr)c1	0.0
NC(=O)c1cccc(/C=C\CBr)c1	0.0

**C7H10O3**

isomer	ΔH relative to the lowest isomer listed (kcal/mol)
CC(=O)C/C=C\[C@@H](O)C=O	0.3
CC(=O)C/C=C/[C@@H](O)C=O	0.0

**C6H7NO2**

isomer	ΔH relative to the lowest isomer listed (kcal/mol)
C=C(C=O)/C=C\C(N)=O	4.6
C=C(C=O)/C=C/C(N)=O	0.0

**C10H24F2N6O**

isomer	ΔH relative to the lowest isomer listed (kcal/mol)
CN(CF)[C@@H]1N(C)[C@@H](CCO)N(CNN)C[C@@]1(N)F	1.4
CN(CF)[C@@H]1N(C)[C@@H](CCO)N(CNN)C[C@]1(N)F	1.3
CN(CF)[C@@H]1N(C)[C@H](CCO)N(CNN)C[C@@]1(N)F	0.6
CN(CF)[C@@H]1N(C)[C@H](CCO)N(CNN)C[C@]1(N)F	0.0

**C4H6O2**

isomer	ΔH relative to the lowest isomer listed (kcal/mol)
C=C(C)/C=[O+]/[O-]	0.0
C=C(C)/C=[O+]\[O-]	1.1

**C8H15NO2**

isomer	ΔH relative to the lowest isomer listed (kcal/mol)
CC(=O)C/C=C\N(C)CCO	0.8
CC(=O)C/C=C/N(C)CCO	0.0

**C8H11NO2**

isomer	ΔH relative to the lowest isomer listed (kcal/mol)
C=C[C@@H](CO)O/C=C/CC#N	0.2
C=C[C@@H](CO)O/C=C\CC#N	0.0

**C11H10F3NO**

isomer	ΔH relative to the lowest isomer listed (kcal/mol)
Nc1ccc([C@@H](C=O)/C=C\C(F)(F)F)cc1	2.1
Nc1ccc([C@@H](C=O)/C=C/C(F)(F)F)cc1	0.0